## Isomers of C10H13BO3, calculated (isolated molecules, 298.15 K, ±3 kJ/mol)

| isomer | enthalpy above the lowest of these (kJ/mol) |
| --- | --- |
| OCC/C=C/c1cccc(B(O)O)c1 | 2.9 |
| OCCc1cccc(/C=C\B(O)O)c1 | 0.0 |